**Geometry, computed (gas phase, Å, at the energy minimum)**

35
C16H17ClS
H 1.096 -0.382 -1.384
C 0.275 -0.786 -0.780
H -1.193 3.078 3.213
C -1.051 -2.942 -0.745
Cl -0.982 -6.279 -2.930
C 1.093 0.567 1.186
H -0.917 1.126 1.660
C -0.570 1.563 -0.406
H 1.730 6.045 1.987
C -0.620 -4.702 -2.312
C -1.345 -4.207 -1.236
H -1.760 -0.228 -0.351
H 1.413 0.526 2.228
H 1.934 0.970 0.612
C -0.913 0.170 -0.919
C 0.389 -3.952 -2.896
C 0.206 2.884 1.591
H -0.193 5.472 3.682
C -0.097 1.521 1.050
H 0.225 1.994 -1.022
H -0.043 -1.256 1.297
H -1.432 2.226 -0.492
C -0.041 -2.160 -1.312
C -0.392 3.524 2.641
C 0.749 -0.826 0.675
H -2.127 -4.806 -0.794
H 1.612 -1.488 0.763
H 0.944 -4.352 -3.732
S 1.440 3.877 0.907
H -1.227 0.216 -1.963
H -1.621 -2.562 0.092
C 0.669 -2.687 -2.390
C 0.147 4.817 2.895
C 1.149 5.140 2.028
H 1.456 -2.100 -2.844
SMILES: Clc1ccc([C@H]2CC[C@H](c3cccs3)CC2)cc1

28
C12H15Cl
C 1.023 -2.409 0.904
C -0.916 0.634 -0.493
C -2.682 1.643 -1.823
H 1.755 0.975 -0.962
H -1.053 -1.856 0.620
H 1.050 -3.010 -0.010
C -2.970 2.504 -0.776
C 2.379 -1.741 1.102
H 3.167 -2.494 1.153
H -0.677 1.479 1.471
Cl -4.246 3.665 -0.948
H 0.811 -3.094 1.726
H -2.492 3.128 1.217
H 1.520 0.890 0.775
C -0.089 -1.372 0.787
H -1.430 0.042 -2.488
H -0.171 -0.823 1.731
C 2.667 -0.748 -0.018
H 0.240 -0.950 -1.279
C 0.190 -0.379 -0.345
H 2.755 -1.290 -0.964
C -2.252 2.449 0.411
H -3.250 1.699 -2.740
H 2.382 -1.213 2.061
C 1.554 0.288 -0.138
H 3.623 -0.250 0.151
C -1.657 0.715 -1.671
C -1.232 1.516 0.543
SMILES: (4-chlorophenyl)cyclohexane, Clc1ccc(C2CCCCC2)cc1